Bonds broken and formed (computed, isolated molecules, 298.15 K, bond dissociation enthalpies in kcal/mol, ±0.6 kcal/mol)

C=Cc1cccc(OCC(C)C)c1 + CCl → C=Cc1cccc(OCC(C)(C)C)c1 + Cl: ΔH -10.2 kcal/mol
  broken: C-H in C=Cc1cccc(OCC(C)C)c1 98.0, C-Cl in CCl 83.6
  formed: C-C in C=Cc1cccc(OCC(C)(C)C)c1 88.8, H-Cl in Cl 103.0